Interaction energies (computed, gas phase, molecules kept rigid in the shapes that they have in contact, zero with the same shapes far apart, ±0.1 kcal/mol)

O=C(O)[C@@H]1C=N1 and N, H···N

{"distance_angstrom": 1.36, "interaction_energy_kcal_per_mol": -4.1}
{"distance_angstrom": 1.56, "interaction_energy_kcal_per_mol": -11.2}
{"distance_angstrom": 1.76, "interaction_energy_kcal_per_mol": -12.7}
{"distance_angstrom": 1.96, "interaction_energy_kcal_per_mol": -11.9}
{"distance_angstrom": 2.16, "interaction_energy_kcal_per_mol": -10.2}
{"distance_angstrom": 2.46, "interaction_energy_kcal_per_mol": -7.6}
{"distance_angstrom": 2.76, "interaction_energy_kcal_per_mol": -5.5}
{"distance_angstrom": 3.26, "interaction_energy_kcal_per_mol": -3.1}
{"distance_angstrom": 3.76, "interaction_energy_kcal_per_mol": -1.8}
{"distance_angstrom": 4.76, "interaction_energy_kcal_per_mol": -0.7}
{"distance_angstrom": 5.76, "interaction_energy_kcal_per_mol": -0.3}
{"distance_angstrom": 7.76, "interaction_energy_kcal_per_mol": -0.1}

N#C[C@@H]1C[C@@H]1O and Clc1ccccc1, C···C

{"distance_angstrom": 2.88, "interaction_energy_kcal_per_mol": -4.1}
{"distance_angstrom": 3.08, "interaction_energy_kcal_per_mol": -7.0}
{"distance_angstrom": 3.28, "interaction_energy_kcal_per_mol": -7.6}
{"distance_angstrom": 3.48, "interaction_energy_kcal_per_mol": -7.3}
{"distance_angstrom": 3.68, "interaction_energy_kcal_per_mol": -6.5}
{"distance_angstrom": 3.98, "interaction_energy_kcal_per_mol": -5.1}
{"distance_angstrom": 4.28, "interaction_energy_kcal_per_mol": -3.9}
{"distance_angstrom": 4.78, "interaction_energy_kcal_per_mol": -2.5}
{"distance_angstrom": 5.28, "interaction_energy_kcal_per_mol": -1.6}
{"distance_angstrom": 6.28, "interaction_energy_kcal_per_mol": -0.8}
{"distance_angstrom": 7.28, "interaction_energy_kcal_per_mol": -0.4}
{"distance_angstrom": 9.28, "interaction_energy_kcal_per_mol": -0.2}

C=C/C=C/SC and CS, C···S

{"distance_angstrom": 3.02, "interaction_energy_kcal_per_mol": -2.6}
{"distance_angstrom": 3.22, "interaction_energy_kcal_per_mol": -3.9}
{"distance_angstrom": 3.42, "interaction_energy_kcal_per_mol": -4.2}
{"distance_angstrom": 3.62, "interaction_energy_kcal_per_mol": -4.0}
{"distance_angstrom": 3.82, "interaction_energy_kcal_per_mol": -3.6}
{"distance_angstrom": 4.12, "interaction_energy_kcal_per_mol": -2.9}
{"distance_angstrom": 4.42, "interaction_energy_kcal_per_mol": -2.2}
{"distance_angstrom": 4.92, "interaction_energy_kcal_per_mol": -1.4}
{"distance_angstrom": 5.42, "interaction_energy_kcal_per_mol": -0.9}
{"distance_angstrom": 6.42, "interaction_energy_kcal_per_mol": -0.4}
{"distance_angstrom": 7.42, "interaction_energy_kcal_per_mol": -0.2}
{"distance_angstrom": 9.42, "interaction_energy_kcal_per_mol": -0.1}